# Geometry and vibrations of NNc1cccc(Cl)c1C(F)(F)F, C7H6ClF3N2 (calculated, gas phase, Å, at the energy minimum)

Harmonic vibrations (cm^-1): 39, 73, 114, 188, 197, 213, 238, 294, 318, 334, 366, 389, 441, 506, 508, 522, 584, 589, 608, 673, 728, 751, 790, 798, 879, 884, 948, 990, 1053, 1126, 1144, 1180, 1189, 1199, 1246, 1277, 1323, 1336, 1351, 1452, 1497, 1541, 1627, 1645, 1694, 3197, 3226, 3230, 3458, 3563, 3712
Zero-point energy: 342.3 kJ/mol
Entropy at 298.15 K (vibrations below 60 cm^-1 counted as 60): 443.2 J/(mol K)
Rotational constants (GHz): 0.938, 0.666, 0.419

19
C7H6ClF3N2
N -0.357 1.443 2.588
N -0.873 0.677 1.532
C -0.055 0.192 0.526
C 1.329 0.141 0.751
C 2.194 -0.388 -0.188
C 1.717 -0.896 -1.385
C 0.353 -0.853 -1.622
Cl -0.179 -1.524 -3.126
C -0.556 -0.309 -0.702
C -2.017 -0.299 -1.086
F -2.502 -1.534 -1.240
F -2.226 0.360 -2.229
F -2.809 0.296 -0.175
H 0.325 2.113 2.248
H 0.099 0.833 3.251
H -1.795 0.968 1.281
H 1.726 0.511 1.683
H 3.255 -0.409 0.019
H 2.373 -1.323 -2.126